Computed tautomeric equilibria (gas phase, 298.15 K, ±1.4 to 3 kJ/mol)

tautomer A	tautomer B	ΔH (A to B) (kJ/mol)	ΔG (A to B) (kJ/mol)	B at equilibrium (%)
CC(O)=NCN=C(O)C(F)CN	CC(=O)NCNC(=O)C(F)CN	-127	-129	>99
CC(O)=NCNC(O)=C(F)CN	CC(=O)NCNC(=O)C(F)CN	-172	-174	>99
C=C(O)NCN=C(O)C(F)CN	CC(=O)NCNC(=O)C(F)CN	-169	-177	>99
CS(=O)(=O)c1ccc2ccc(=N)[nH]c2c1	CS(=O)(=O)c1ccc2ccc(N)nc2c1	-40	-39	>99
CP(C)CN=C1C(Cl)=C(O)C=CC1C(=O)O	CP(C)CNc1c(C(=O)O)ccc(O)c1Cl	-112	-109	>99
CP(C)CN=C1C(Cl)C(=O)C=CC1C(=O)O	CP(C)CNc1c(C(=O)O)ccc(O)c1Cl	-108	-104	>99
CP(C)CN=C1C(C(=O)O)=CCC(=O)C1Cl	CP(C)CNc1c(C(=O)O)ccc(O)c1Cl	-83	-81	>99
OC1=CCC1CF	O=C1CCC1CF	-58	-59	>99
OC1=C(CF)CC1	O=C1CCC1CF	-55	-55	>99